## Enthalpies of homolysis (calculated, isolated molecules, 298.15 K, some bonds left out, from a machine-learned potential, ±0.02 eV)

### CC(=O)C=CC(O)CC(C)=O

bond,radicals formed,enthalpy of homolysis (eV)
C-C,CC(=O)C=C[CH]O + [CH2]C(C)=O,2.816
C-H,CC(=O)C=C[C](O)CC(C)=O + hydrogen atom ([H]),3.242
C-O,CC(=O)C=C[CH]CC(C)=O + hydroxyl radical ([OH]),3.514
C-C,methyl radical ([CH3]) + CC(=O)CC(O)C=C[C]=O,3.661
C-C,CC(=O)C=CC(O)C[C]=O + methyl radical ([CH3]),3.739
C-C,[CH2]C(O)C=CC(C)=O + acetyl radical (C[C]=O),3.784
C-H,CC(=O)[CH]C(O)C=CC(C)=O + hydrogen atom ([H]),4.113
C-H,[CH2]C(=O)C=CC(O)CC(C)=O + hydrogen atom ([H]),4.154
C-C,acetyl radical (C[C]=O) + [CH]=CC(O)CC(C)=O,4.213
C-H,[CH2]C(=O)CC(O)C=CC(C)=O + hydrogen atom ([H]),4.217
C-C,[CH]=CC(C)=O + CC(=O)C[CH]O,4.228
O-H,CC(=O)C=CC([O])CC(C)=O + hydrogen atom ([H]),4.742
C-H,CC(=O)C=[C]C(O)CC(C)=O + hydrogen atom ([H]),4.764
C-H,CC(=O)[C]=CC(O)CC(C)=O + hydrogen atom ([H]),4.764

### O=C(Oc1ccccc1)c1ccc2c(c1)CCC2

bond,radicals formed,enthalpy of homolysis (eV)
C-O,O=[C]c1ccc2c(c1)CCC2 + phenoxy radical ([O]c1ccccc1),3.312
C-H,O=C(Oc1ccccc1)c1ccc2c(c1)CC[CH]2 + hydrogen atom ([H]),3.734
C-H,O=C(Oc1ccccc1)c1ccc2c(c1)[CH]CC2 + hydrogen atom ([H]),3.797
C-H,O=C(Oc1ccccc1)c1ccc2c(c1)C[CH]C2 + hydrogen atom ([H]),4.216
C-O,[O]C(=O)c1ccc2c(c1)CCC2 + phenyl radical ([c]1ccccc1),4.331
C-H,O=C(Oc1ccccc1)c1c[c]c2c(c1)CCC2 + hydrogen atom ([H]),4.889
C-H,O=C(Oc1c[c]ccc1)c1ccc2c(c1)CCC2 + hydrogen atom ([H]),4.892
C-H,O=C(Oc1cc[c]cc1)c1ccc2c(c1)CCC2 + hydrogen atom ([H]),4.913
C-H,O=C(Oc1ccccc1)c1[c]c2c(cc1)CCC2 + hydrogen atom ([H]),4.919
C-H,O=C(Oc1ccccc1)c1[c]cc2c(c1)CCC2 + hydrogen atom ([H]),4.927
C-H,O=C(Oc1[c]cccc1)c1ccc2c(c1)CCC2 + hydrogen atom ([H]),4.935

### C1=CC(c2ccncc2)CC1

bond,radicals formed,enthalpy of homolysis (eV)
C-H,C1=C[C](c2ccncc2)CC1 + hydrogen atom ([H]),3.284
C-H,[CH]1C=CC(c2ccncc2)C1 + hydrogen atom ([H]),3.674
C-C,[CH]1C=CCC1 + [c]1ccncc1,3.788
C-H,[CH]1CC=CC1c1ccncc1 + hydrogen atom ([H]),4.221
C-H,[c]1cc(C2C=CCC2)ccn1 + hydrogen atom ([H]),4.644
C-H,[c]1cnccc1C1C=CCC1 + hydrogen atom ([H]),4.905
C-H,[C]1=CC(c2ccncc2)CC1 + hydrogen atom ([H]),4.936
C-H,[C]1=CCCC1c1ccncc1 + hydrogen atom ([H]),4.961

### CC(C)C1CCC(C(=O)O)CC1

bond,radicals formed,enthalpy of homolysis (eV)
C-C,isopropyl radical (C[CH]C) + O=C(O)C1CC[CH]CC1,3.718
C-C,methyl radical ([CH3]) + C[CH]C1CCC(C(=O)O)CC1,3.772
C-H,CC(C)C1CC[C](C(=O)O)CC1 + hydrogen atom ([H]),3.941
C-C,CC(C)C1CC[CH]CC1 + O=[C]O,3.997
C-H,C[C](C)C1CCC(C(=O)O)CC1 + hydrogen atom ([H]),4.182
C-H,CC(C)[C]1CCC(C(=O)O)CC1 + hydrogen atom ([H]),4.211
C-H,CC(C)C1[CH]CC(C(=O)O)CC1 + hydrogen atom ([H]),4.284
C-H,CC(C)C1C[CH]C(C(=O)O)CC1 + hydrogen atom ([H]),4.330
C-H,[CH2]C(C)C1CCC(C(=O)O)CC1 + hydrogen atom ([H]),4.402
O-H,CC(C)C1CCC(C([O])=O)CC1 + hydrogen atom ([H]),4.725
C-O,CC(C)C1CCC([C]=O)CC1 + hydroxyl radical ([OH]),4.731

### C=Cc1ncco1

bond,radicals formed,enthalpy of homolysis (eV)
C-H,C=[C]c1ncco1 + hydrogen atom ([H]),4.665
C-H,[CH]=Cc1ncco1 + hydrogen atom ([H]),4.901
C-H,C=Cc1n[c]co1 + hydrogen atom ([H]),5.138
C-H,C=Cc1nc[c]o1 + hydrogen atom ([H]),5.233
C-C,vinyl radical ([CH]=C) + [c]1ncco1,5.425

### CC(CS)CC=O

bond,radicals formed,enthalpy of homolysis (eV)
C-S,[CH2]C(C)CC=O + sulfanyl radical ([SH]),3.277
C-C,C[CH]CS + [CH2]C=O,3.503
C-C,C[CH]CC=O + [CH2]S,3.582
C-C,[CH2]C(C)CS + formyl radical ([CH]=O),3.665
S-H,CC(C[S])CC=O + hydrogen atom ([H]),3.752
C-C,methyl radical ([CH3]) + O=CC[CH]CS,3.809
C-H,CC(CS)C[C]=O + hydrogen atom ([H]),3.876
C-H,CC([CH]C=O)CS + hydrogen atom ([H]),3.970
C-H,CC([CH]S)CC=O + hydrogen atom ([H]),4.126
C-H,C[C](CS)CC=O + hydrogen atom ([H]),4.182
C-H,[CH2]C(CS)CC=O + hydrogen atom ([H]),4.438